Computed heats of reaction (gas phase, 298.15 K, machine-learned potential, ±0.6 kcal/mol):

reaction: type; heat of reaction (kcal/mol); ΔG (kcal/mol); log10 K
C[N+](C)([O-])CCC(F)F + C = CCC[N+](C)(C)[O-] + FCF: exchange of groups with methane; 10.2; 8.1; -5.9
C[N+](C)([O-])CCC(F)F + ClCl = C[N+](C)([O-])C(Cl)CC(F)F + Cl: chlorination of a saturated carbon; -28.7; -28.0; 20.5
C[N+](C)([O-])CCC(F)F + ClCl = C[N+](C)([O-])CC(Cl)C(F)F + Cl: chlorination of a saturated carbon; -25.7; -25.0; 18.3
C[N+](C)([O-])CCC(F)F + C = CCC(F)F + C[N+](C)(C)[O-]: exchange of groups with methane; 4.3; 2.6; -1.9